## Tautomers (calculated, gas phase, 298.15 K, ±0.3 to 0.8 kcal/mol)

tautomer A: tautomer B; ΔH (A to B) (kcal/mol); ΔG (A to B) (kcal/mol); B at equilibrium (%)
CN(C)C(=O)CCC(=O)O: CN(C)C(=O)CC=C(O)O; 20.4; 20.4; <1
CN(C)C(=O)CCC(=O)O: CN(C)C(O)=CC=C(O)O; 43.9; 44.7; <1
CN(C)C(=O)CCC(=O)O: CN(C)C(O)=CCC(=O)O; 20.7; 21.7; <1
CCOC(=O)C(N)C(=O)OC: CCOC(=O)C(=N)C(O)OC; 20.0; 20.5; <1
CCOC(=O)C(N)C(=O)OC: CCOC(O)C(=N)C(=O)OC; 19.9; 20.1; <1
CCOC(=O)C(N)C(=O)OC: CCOC(O)=C(N)C(=O)OC; 11.4; 11.9; <1
CCOC(=O)C(N)C(=O)OC: CCOC(=O)C(N)=C(O)OC; 11.6; 12.2; <1
COC(=O)CNS(=O)(=O)c1cccc([N+](=O)[O-])c1: COC(O)=CNS(=O)(=O)c1cccc([N+](=O)[O-])c1; 22.7; 22.6; <1
CC(=O)C1CCC(=O)C(C(C)C)C1: CC(=O)C1CC=C(O)C(C(C)C)C1; 9.6; 9.4; <1
CC(=O)C1CCC(=O)C(C(C)C)C1: CC(O)=C1CCC(=O)C(C(C)C)C1; 11.0; 10.9; <1
CC(=O)C1CCC(=O)C(C(C)C)C1: C=C(O)C1CC=C(O)C(C(C)C)C1; 21.8; 22.4; <1
CC(=O)C1CCC(=O)C(C(C)C)C1: CC(=O)C1CCC(O)=C(C(C)C)C1; 8.4; 8.7; <1
O=C(O)C(NOC(F)(F)F)C1CC1: OC(O)=C(NOC(F)(F)F)C1CC1; 20.7; 20.3; <1
NS(=O)(=O)c1sc(O)nc1CCO: NS(=O)(=O)c1sc(=O)[nH]c1CCO; -5.5; -7.1; >99
CSc1cc(C(C)=O)[nH]n1: C=C(O)c1cc(SC)[nH]n1; 12.3; 13.0; <1
CSc1cc(C(C)=O)[nH]n1: C=C(O)c1cc(SC)n[nH]1; 12.9; 13.3; <1
CSc1cc(C(C)=O)[nH]n1: C=C(O)C1C=C(SC)N=N1; 43.3; 43.4; <1
CSc1cc(C(C)=O)[nH]n1: CSC1=CC(=C(C)O)N=N1; 22.6; 23.0; <1
O=C(O)CC1C(=O)OCC1c1ccccc1: O=C(O)CC1=C(O)OCC1c1ccccc1; 21.7; 21.5; <1
O=C(O)CC1C(=O)OCC1c1ccccc1: OC(O)=CC1=C(O)OCC1c1ccccc1; 44.4; 43.9; <1
O=C(O)CC1C(=O)OCC1c1ccccc1: O=C1OCC(c2ccccc2)C1C=C(O)O; 21.9; 22.1; <1
Cc1ncc(C(F)(F)F)cn1: C=C1N=CC(C(F)(F)F)=CN1; 21.5; 21.9; <1
CC(=O)NC1CS1: C=C(O)NC1CS1; 21.5; 22.8; <1
CC(=O)NC1CS1: CC(O)=NC1CS1; 9.7; 10.7; <1
COC(=O)CC(C)(C)C(F)(F)F: COC(O)=CC(C)(C)C(F)(F)F; 26.3; 26.4; <1
CC(=O)Nc1ccc(C(C)=O)[nH]1: C=C(O)c1ccc(NC(C)=O)[nH]1; 15.7; 16.4; <1
CC(=O)Nc1ccc(C(C)=O)[nH]1: C=C(O)C1C=CC(N=C(C)O)=N1; 33.0; 34.6; <1
CC(=O)Nc1ccc(C(C)=O)[nH]1: CC(=O)C1=CCC(N=C(C)O)=N1; 19.2; 20.2; <1
CC(=O)Nc1ccc(C(C)=O)[nH]1: C=C(O)C1=CCC(=NC(C)=O)N1; 25.6; 26.6; <1